## Isomers (computed, isolated molecules, 298.15 K, machine-learned potential, ±0.9 kJ/mol)

### C11H21N

isomer: ΔH relative to the lowest isomer listed (kJ/mol)
- CC(C)[C@]12CCC[C@@H]1CCNC2: 25
- CC(C)[C@]12CCC[C@H]1CCNC2: 0

### C4H6BrFO

- F[C@H]1CO[C@H](Br)C1: 0
- F[C@H]1CO[C@@H](Br)C1: 5

### C11H16BF3N5O3P

- C[C@H](CB(O)O)n1ncc([P@](C)COc2cncn2C(F)(F)F)n1: 0
- C[C@H](CB(O)O)n1ncc([P@@](C)COc2cncn2C(F)(F)F)n1: 3